Isomers (computed, isolated molecules, 298.15 K)

C8H10NOP (±0.5 kcal/mol)

| isomer | relative enthalpy (kcal/mol) |
| --- | --- |
| CC(=O)C[P@H]c1ccncc1 | 1.8 |
| Nc1ccc([P@H]CC=O)cc1 | 0.8 |
| CP(C)c1ncccc1C=O | 1.2 |
| CP(C)c1ccc(C=O)cn1 | 0.0 |
| CP(C)c1ccc(CC#N)o1 | 10.2 |
| CP(C)c1cccnc1C=O | 0.7 |
| CC#Cc1cc(P(C)C)no1 | 59.9 |

C7H13NS (±0.19 kcal/mol)

| isomer | relative enthalpy (kcal/mol) |
| --- | --- |
| C=C(C)/C(CSC)=N/C | 0.0 |
| C=C(C)/C(CSC)=N\C | 0.8 |